Bond dissociation enthalpies (calculated, gas phase, 298.15 K, ±2 kJ/mol)

O=[N+]([O-])CCc1cccc(S)c1:

bond	radicals formed	bond dissociation enthalpy (kJ/mol)
C-N	O=[N+][O-] + [CH2]Cc1cccc(S)c1	261
C-C	[CH2][N+](=O)[O-] + [CH2]c1cccc(S)c1	330
S-H	O=[N+]([O-])CCc1cccc([S])c1 + [H]	338
C-S	O=[N+]([O-])CCc1c[c]ccc1 + [SH]	368
C-H	O=[N+]([O-])C[CH]c1cccc(S)c1 + [H]	375
C-H	O=[N+]([O-])[CH]Cc1cccc(S)c1 + [H]	406
C-C	[CH2]C[N+](=O)[O-] + Sc1c[c]ccc1	436
C-H	O=[N+]([O-])CCc1c[c]cc(S)c1 + [H]	472
C-H	O=[N+]([O-])CCc1[c]ccc(S)c1 + [H]	474
C-H	O=[N+]([O-])CCc1[c]c(S)ccc1 + [H]	474
C-H	O=[N+]([O-])CCc1cc[c]c(S)c1 + [H]	474

O=[N+]([O-])CCc1cccc([N+](=O)[O-])c1:

bond	radicals formed	bond dissociation enthalpy (kJ/mol)
C-N	O=[N+][O-] + [CH2]Cc1cccc([N+](=O)[O-])c1	259
C-N	O=[N+]([O-])CCc1c[c]ccc1 + O=[N+][O-]	307
C-C	[CH2][N+](=O)[O-] + [CH2]c1cccc([N+](=O)[O-])c1	329
C-H	O=[N+]([O-])C[CH]c1cccc([N+](=O)[O-])c1 + [H]	377
C-H	O=[N+]([O-])[CH]Cc1cccc([N+](=O)[O-])c1 + [H]	408
C-C	[CH2]C[N+](=O)[O-] + O=[N+]([O-])c1c[c]ccc1	438
C-H	O=[N+]([O-])CCc1[c]ccc([N+](=O)[O-])c1 + [H]	476
C-H	O=[N+]([O-])CCc1c[c]cc([N+](=O)[O-])c1 + [H]	476
C-H	O=[N+]([O-])CCc1[c]c([N+](=O)[O-])ccc1 + [H]	482
C-H	O=[N+]([O-])CCc1cc[c]c([N+](=O)[O-])c1 + [H]	485

O=[N+]([O-])c1cccc(CCBr)c1:

bond	radicals formed	bond dissociation enthalpy (kJ/mol)
C-Br	[CH2]Cc1cccc([N+](=O)[O-])c1 + [Br]	298
C-N	O=[N+][O-] + BrCCc1c[c]ccc1	307
C-C	[CH2]c1cccc([N+](=O)[O-])c1 + [CH2]Br	326
C-H	O=[N+]([O-])c1cccc([CH]CBr)c1 + [H]	366
C-H	O=[N+]([O-])c1cccc(C[CH]Br)c1 + [H]	415
C-C	O=[N+]([O-])c1c[c]ccc1 + [CH2]CBr	424
C-H	O=[N+]([O-])c1cc[c]c(CCBr)c1 + [H]	474
C-H	O=[N+]([O-])c1c[c]cc(CCBr)c1 + [H]	475
C-H	O=[N+]([O-])c1[c]c(CCBr)ccc1 + [H]	482
C-H	O=[N+]([O-])c1[c]ccc(CCBr)c1 + [H]	485